Electron affinities of radicals (computed, isolated molecules, 298.15 K, ±0.6 kcal/mol)

radical	anion	electron affinity (kcal/mol)
CC(=O)N[CH]C(=O)ON=CF	CC(=O)N[CH-]C(=O)ON=CF	45.4
[CH2]C(=O)NCC(=O)ON=CF	[CH2-]C(=O)NCC(=O)ON=CF	48.8
[CH2]C(=O)Oc1ccccc1Cc1ccccc1	[CH2-]C(=O)Oc1ccccc1Cc1ccccc1	52.5
O=C(O)[CH]c1cc(-c2ccco2)n[nH]1	O=C(O)[CH-]c1cc(-c2ccco2)n[nH]1	54.7
CC(=O)[N]CC(=O)ON=CF	CC(=O)[N-]CC(=O)ON=CF	77.0
O=C(O)CC1=CC(c2ccco2)=N[N]1	O=C(O)Cc1cc(-c2ccco2)n[n-]1	81.6
[O]C(=O)Cc1cc(-c2ccco2)n[nH]1	O=C([O-])Cc1cc(-c2ccco2)n[nH]1	97.4